Reaction thermochemistry (calculated, gas phase, 298.15 K, from a machine-learned potential, ±4 kJ/mol)

reaction,type,reaction enthalpy (kJ/mol)
C#Cc1ccc2cccc(Cl)c2c1 + O[N+](=O)[O-] = C#Cc1cc([N+](=O)[O-])c2cccc(Cl)c2c1 + O,nitration of the aromatic ring with nitric acid,-105
C#Cc1ccc2cccc(Cl)c2c1 + ClCl = C#Cc1ccc2ccc(Cl)c(Cl)c2c1 + Cl,chlorination of the aromatic ring,-114